## Effects of one substituent (calculated, gas phase, 298.15 K, machine-learned potential, ±2 kJ/mol)

### Bond dissociation enthalpy

substituent,molecule,product,bond dissociation enthalpy (kJ/mol)
H,CC(=O)SCC#N,CC(=O)[S] + [CH2]C#N,279
carboxymethyl,N#CCSC(=O)CCC(=O)O,[CH2]C#N + O=C(O)CCC(=O)[S],282
fluoro,N#CCSC(=O)CF,[CH2]C#N + O=C([S])CF,279
fluoromethyl,N#CCSC(=O)CCF,[CH2]C#N + O=C([S])CCF,281
trimethylsilyl,C[Si](C)(C)CC(=O)SCC#N,C[Si](C)(C)CC(=O)[S] + [CH2]C#N,284
2-thienyl,N#CCSC(=O)Cc1cccs1,[CH2]C#N + O=C([S])Cc1cccs1,273

substituent,molecule,product,bond dissociation enthalpy (kJ/mol)
methoxycarbonyl,COC(=O)COCOCC(F)(F)F,[CH2]C(=O)OC + [O]COCC(F)(F)F,334
bromo,FC(F)(F)COCOCBr,[O]COCC(F)(F)F + [CH2]Br,357
chloromethyl,FC(F)(F)COCOCCCl,[O]COCC(F)(F)F + [CH2]CCl,354
H,COCOCC(F)(F)F,[CH3] + [O]COCC(F)(F)F,349
chloro,FC(F)(F)COCOCCl,[O]COCC(F)(F)F + [CH2]Cl,355
dimethylphosphino,CP(C)COCOCC(F)(F)F,[CH2]P(C)C + [O]COCC(F)(F)F,330
4-cyanophenyl,N#Cc1ccc(COCOCC(F)(F)F)cc1,[CH2]c1ccc(C#N)cc1 + [O]COCC(F)(F)F,300

### Proton affinity

substituent,molecule,product,proton affinity (kJ/mol)
methoxy,COC(=O)CCC(C)=O,COC(=[OH+])CCC(C)=O,895
phenyl,CC(=O)CCC(=O)c1ccccc1,CC(=O)CCC(=[OH+])c1ccccc1,913
4-cyanophenyl,CC(=O)CCC(=O)c1ccc(C#N)cc1,CC(=O)CCC(=[OH+])c1ccc(C#N)cc1,881
methylthio,CSC(=O)CCC(C)=O,CSC(=[OH+])CCC(C)=O,902
2-hydroxyethyl,CC(=O)CCC(=O)CCO,CC(=O)CCC(=[OH+])CCO,907
4-chlorophenyl,CC(=O)CCC(=O)c1ccc(Cl)cc1,CC(=O)CCC(=[OH+])c1ccc(Cl)cc1,905